## Calculated bond strengths (isolated molecules, 298.15 K, some bonds left out, ±0.4 kcal/mol)

### Oc1cnc(F)o1

bond	radicals formed	bond dissociation enthalpy (kcal/mol)
O-H	[O]c1cnc(F)o1 + [H] (hydrogen atom)	66.7
C-O	[OH] (hydroxyl radical) + Fc1nc[c]o1	118.2
C-H	Oc1[c]nc(F)o1 + [H] (hydrogen atom)	120.8
C-F	Oc1cn[c]o1 + [F] (fluorine atom)	130.4

### C=C=CC(=O)O

bond	radicals formed	bond dissociation enthalpy (kcal/mol)
C-C	[CH]=C=C + O=[C]O	82.8
C-H	[CH]=C=CC(=O)O + [H] (hydrogen atom)	89.6
C-H	C=C=[C]C(=O)O + [H] (hydrogen atom)	93.8
C-O	C=C=C[C]=O + [OH] (hydroxyl radical)	108.6

### CCC=CC1CCC1

bond	radicals formed	bond dissociation enthalpy (kcal/mol)
C-C	[CH3] (methyl radical) + [CH2]C=CC1CCC1	74.5
C-H	C[CH]C=CC1CCC1 + [H] (hydrogen atom)	84.5
C-H	CCC=C[C]1CCC1 + [H] (hydrogen atom)	84.8
C-H	CCC=CC1C[CH]C1 + [H] (hydrogen atom)	100.3
C-C	[CH2]C (ethyl radical) + [CH]=CC1CCC1	100.4
C-H	CCC=CC1[CH]CC1 + [H] (hydrogen atom)	100.6
C-H	[CH2]CC=CC1CCC1 + [H] (hydrogen atom)	101.6
C-C	[CH]=CCC + [CH]1CCC1	102.5
C-H	CC[C]=CC1CCC1 + [H] (hydrogen atom)	108.3
C-H	CCC=[C]C1CCC1 + [H] (hydrogen atom)	108.5